Geometry and vibrations, calculated (gas phase, Å, at the energy minimum)

C#CCC[C@H](CC(C)=O)C(C)C, C11H18O

30
C11H18O
H -1.1811 1.9551 0.1783
H 1.4423 -2.0321 -2.1429
H -0.8734 -1.5296 -1.1952
H -2.5314 -0.1593 -1.5544
H -3.0076 1.5079 -1.3492
C -0.1309 0.0833 0.0304
H 2.6230 -2.8171 -1.0560
C -0.4438 -1.4034 -0.1983
C 0.7804 -2.2855 -0.1161
H 0.5057 0.4217 -0.7930
H -0.4017 -1.1416 2.5628
C 1.8639 -2.0455 -1.1380
H 1.8753 1.8312 2.2684
H 2.3192 -1.0685 -0.9705
H 0.0670 1.8258 -4.2165
H -0.9783 0.5234 2.7340
O 0.8881 -3.1442 0.7333
H 0.3542 2.4393 1.6360
H 1.6746 2.0584 0.5295
C -0.0931 -0.0976 2.5898
C -2.1428 0.8440 -1.3769
C -1.4144 0.9104 -0.0288
C -1.2890 1.2270 -2.5007
H -2.1083 0.5749 0.7445
C 1.1695 1.7416 1.4431
H 0.5433 0.0342 3.4645
H -1.1658 -1.7660 0.5330
C 0.6658 0.3061 1.3296
H 1.5501 -0.3370 1.2678
C -0.5611 1.5429 -3.4087

Frequencies (harmonic, cm-1): 12, 24, 53, 69, 92, 113, 142, 180, 217, 237, 246, 267, 283, 336, 349, 389, 420, 454, 517, 548, 583, 586, 646, 651, 739, 802, 831, 874, 897, 930, 959, 973, 980, 995, 1026, 1046, 1075, 1110, 1137, 1167, 1191, 1222, 1236, 1246, 1271, 1323, 1333, 1356, 1367, 1373, 1394, 1398, 1409, 1417, 1427, 1471, 1476, 1488, 1491, 1493, 1497, 1506, 1518, 1519, 1768, 2172, 3012, 3028, 3031, 3036, 3039, 3044, 3046, 3054, 3085, 3098, 3104, 3106, 3107, 3111, 3113, 3122, 3161, 3460
Zero-point energy: 694.2 kJ/mol
Entropy at 298.15 K (vibrations below 60 cm^-1 counted as 60): 506.2 J/(mol K)
Rotational constants (GHz): 1.004, 0.666, 0.514

C#CCC[C@H](Cl)CO, C6H9ClO

17
C6H9ClO
H 0.5169 -0.9537 -1.0862
C 1.6359 -0.9858 1.3989
H 0.0335 1.2267 -2.1421
H -2.6445 1.0799 -1.3207
H -1.1434 -1.2226 -0.5701
C 0.3224 -1.4822 0.9908
H 3.6712 -0.1766 1.9835
H 0.5580 1.1572 0.2788
C 2.7170 -0.5473 1.7026
Cl -1.6252 1.0634 1.1182
O -1.9439 0.9134 -1.9576
C -0.7465 1.4095 -1.4028
C -0.1912 -0.7880 -0.2709
H -0.8071 2.4854 -1.2242
H 0.3869 -2.5552 0.8112
C -0.3536 0.7100 -0.1152
H -0.3863 -1.3342 1.8059

Frequencies (harmonic, cm-1): 42, 90, 122, 184, 198, 283, 320, 336, 391, 393, 538, 611, 645, 657, 686, 833, 851, 947, 963, 1022, 1060, 1117, 1133, 1192, 1225, 1253, 1294, 1330, 1368, 1386, 1419, 1426, 1481, 1485, 1506, 2174, 3035, 3046, 3058, 3095, 3096, 3101, 3117, 3462, 3810
Zero-point energy: 363.5 kJ/mol
Entropy at 298.15 K (vibrations below 60 cm^-1 counted as 60): 396.5 J/(mol K)
Rotational constants (GHz): 2.680, 0.978, 0.867

C=C[C@H](CCCO)Cc1ccccc1, C13H18O

32
C13H18O
C 2.1529 -3.6365 -1.1403
C -3.2684 2.0730 1.0944
C -2.5111 1.2197 0.3012
H -0.4133 -0.8285 0.5052
C 0.3087 -0.3474 -0.1629
C -0.8285 2.9108 0.0746
H 1.4304 -4.9022 -2.4383
H 0.5135 -0.0217 2.5784
H 0.1247 3.2396 -0.3190
H 2.0880 0.9473 2.5529
C 1.3395 0.3423 0.6769
C 0.9434 -1.4214 -1.0482
C -2.8044 3.3528 1.3814
H -3.3924 4.0193 1.9963
H 0.2621 1.2225 -1.6433
H -1.2147 4.7636 1.0833
H -2.8790 0.2259 0.0774
C -1.5823 3.7700 0.8676
H 0.8470 -2.9948 0.4137
H -1.1014 0.1164 -1.7151
H 1.6938 -0.9536 -1.6953
H 2.1554 0.8100 0.1303
C 1.3158 0.4255 2.0057
H 2.6480 -4.3957 -0.5290
C -0.4547 0.6698 -1.0307
C -1.2813 1.6262 -0.2187
H 0.1794 -1.8397 -1.7049
H 2.3900 -2.1588 0.3733
H 2.8943 -3.2117 -1.8250
H -4.2201 1.7416 1.4859
O 1.0775 -4.2149 -1.8727
C 1.5874 -2.5493 -0.2553

Frequencies (harmonic, cm-1): 21, 37, 48, 55, 72, 92, 141, 168, 234, 244, 260, 300, 312, 355, 390, 410, 464, 518, 526, 594, 629, 698, 710, 761, 764, 826, 845, 857, 910, 919, 933, 935, 958, 985, 1002, 1019, 1020, 1028, 1047, 1052, 1086, 1095, 1105, 1135, 1137, 1171, 1178, 1198, 1235, 1237, 1247, 1289, 1291, 1315, 1330, 1332, 1345, 1355, 1365, 1370, 1411, 1455, 1464, 1482, 1487, 1491, 1503, 1527, 1533, 1633, 1655, 1693, 3000, 3008, 3021, 3030, 3032, 3049, 3074, 3078, 3094, 3117, 3142, 3165, 3172, 3184, 3194, 3205, 3232, 3862
Zero-point energy: 735.4 kJ/mol
Entropy at 298.15 K (vibrations below 60 cm^-1 counted as 60): 512.2 J/(mol K)
Rotational constants (GHz): 1.590, 0.282, 0.263